Geometry and vibrations, calculated (isolated molecules, Å, at the energy minimum)

CCc1nnncc1CC(=O)c1ccccc1[N+](=O)[O-], C13H12N4O3:

Frequencies (harmonic, cm-1): 23, 34, 42, 59, 69, 91, 113, 126, 153, 162, 226, 228, 263, 298, 312, 328, 374, 388, 413, 428, 448, 498, 544, 555, 603, 611, 622, 666, 683, 712, 745, 763, 779, 799, 805, 830, 868, 901, 902, 931, 970, 978, 986, 1004, 1015, 1039, 1056, 1068, 1089, 1110, 1121, 1169, 1181, 1188, 1224, 1251, 1264, 1282, 1299, 1312, 1340, 1350, 1359, 1388, 1408, 1423, 1460, 1477, 1494, 1505, 1513, 1514, 1583, 1587, 1605, 1621, 1661, 1758, 3042, 3063, 3070, 3108, 3123, 3126, 3136, 3178, 3195, 3206, 3217, 3234
Zero-point energy: 633 kJ/mol
Entropy at 298.15 K (vibrations below 60 cm^-1 counted as 60): 562.5 J/(mol K)
Rotational constants (GHz): 0.451, 0.338, 0.300

32
CCc1nnncc1CC(=O)c1ccccc1[N+](=O)[O-] C13H12N4O3
C 0.8353 0.8677 0.9658
H 2.8582 1.4168 0.4543
C -1.6520 0.7155 1.5050
H -2.7385 0.7176 3.3801
O 2.9306 -1.0901 -0.5657
C -1.8640 1.1941 2.9420
O 2.9724 0.0463 -2.4097
H -2.5199 0.9671 0.8980
H -2.6693 -1.8734 -2.4261
C 1.1478 -0.4773 1.5475
C 0.7095 -1.6744 0.6996
O 0.6141 -2.7677 1.2017
H -2.0102 2.2724 2.9589
C -0.8817 -1.0278 -3.2585
H 2.2193 -0.5793 1.7105
C 1.8119 1.6962 0.4417
N 1.5425 2.8790 -0.1180
N -0.6954 2.5735 0.3274
C 0.2382 -1.4641 -0.7188
H 0.6596 -0.6116 2.5128
H -1.0011 0.9591 3.5653
C 0.9807 -0.9230 -1.7669
H 1.0736 -0.2754 -3.7936
N 0.2902 3.2914 -0.1813
C -1.6411 -1.5970 -2.2429
N 2.4014 -0.6285 -1.5727
C -0.4568 1.3856 0.8996
C -1.0836 -1.8151 -0.9886
H -1.6712 -2.2598 -0.1980
C 0.4450 -0.6950 -3.0243
H -1.3127 -0.8549 -4.2332
H -1.5328 -0.3679 1.4883

CCc1nnncc1CN[C@H]1CCCC[C@H]1[C@H](C)C[N+](=O)[O-], C15H25N5O2:

Frequencies (harmonic, cm-1): 16, 19, 30, 36, 54, 68, 82, 91, 116, 136, 142, 173, 187, 209, 224, 232, 251, 286, 306, 316, 349, 356, 366, 406, 414, 430, 476, 484, 503, 514, 527, 567, 620, 635, 643, 659, 738, 760, 786, 789, 805, 828, 833, 859, 876, 891, 910, 926, 937, 952, 960, 966, 977, 980, 1006, 1007, 1028, 1057, 1061, 1069, 1088, 1094, 1103, 1111, 1128, 1136, 1146, 1167, 1187, 1208, 1221, 1245, 1255, 1266, 1277, 1289, 1295, 1309, 1321, 1332, 1340, 1351, 1354, 1364, 1368, 1374, 1386, 1390, 1394, 1400, 1408, 1414, 1416, 1420, 1428, 1483, 1486, 1490, 1491, 1496, 1500, 1502, 1505, 1511, 1515, 1516, 1518, 1588, 1603, 1607, 2996, 3001, 3010, 3014, 3025, 3031, 3043, 3048, 3056, 3065, 3073, 3077, 3080, 3081, 3094, 3096, 3110, 3115, 3116, 3130, 3138, 3139, 3172, 3181, 3533
Zero-point energy: 1066 kJ/mol
Entropy at 298.15 K (vibrations below 60 cm^-1 counted as 60): 638.9 J/(mol K)
Rotational constants (GHz): 0.359, 0.230, 0.195

47
CCc1nnncc1CN[C@H]1CCCC[C@H]1[C@H](C)C[N+](=O)[O-] C15H25N5O2
H -1.5738 0.0336 -2.5493
H 1.9473 -2.4744 3.3686
C -1.9003 3.0203 -0.6791
N 1.6943 3.0995 -2.9215
H 1.1691 2.3676 1.7404
H -0.6019 4.6895 -0.2857
H 0.3418 -3.7414 1.9971
H -2.1218 -2.9165 -1.4596
C 0.8429 -0.7459 0.5556
H 2.4234 1.2168 1.3112
H -0.0371 0.3396 -1.6958
H 0.8997 -1.0766 3.3665
O 1.0376 -1.7012 -2.5244
C 1.5177 2.1691 -0.3540
C -0.5962 3.6087 -0.1442
H 3.3168 1.1294 -0.9274
H -1.8291 -2.7997 1.3735
N 0.3965 0.5530 1.0801
C -2.5221 -1.9935 -1.0389
C -1.4027 -1.0225 -0.6661
H -1.8388 -0.1730 -0.1353
H -3.1270 -2.2488 -0.1729
C 1.4305 1.5860 1.0286
N 2.6134 2.2591 -2.4814
C 0.0040 -2.8239 2.4878
H -3.1808 -1.5522 -1.7861
H -1.9774 3.1931 -1.7511
N 0.7103 3.5082 -2.1430
H -0.4785 -3.1221 3.4195
C -0.3611 -1.6585 0.2674
C 0.5919 3.0667 -0.8813
H -2.7560 3.4830 -0.1912
C -1.0016 -2.1229 1.5798
H -1.4323 -1.2582 2.0981
H -1.9378 1.9487 -0.4905
H 0.0441 -2.5463 -0.2327
O -0.8105 -1.9940 -3.6197
H -0.5068 3.4068 0.9210
C -0.7970 -0.3993 -1.9263
C 1.8438 -1.4725 1.4629
N -0.1338 -1.4391 -2.7683
H 0.0839 0.4482 2.0363
C 1.2107 -1.9395 2.7682
C 2.5301 1.8115 -1.2266
H 1.3446 -0.5450 -0.3914
H 2.7044 -0.8316 1.6638
H 2.2258 -2.3396 0.9176

CCc1nnno1, C3H5N3O:

Frequencies (harmonic, cm-1): 46, 159, 212, 335, 402, 658, 680, 690, 759, 806, 967, 991, 1043, 1077, 1094, 1115, 1278, 1350, 1394, 1424, 1438, 1489, 1510, 1515, 1600, 3056, 3072, 3126, 3142, 3147
Zero-point energy: 237 kJ/mol
Entropy at 298.15 K (vibrations below 60 cm^-1 counted as 60): 334.4 J/(mol K)
Rotational constants (GHz): 7.477, 2.020, 1.754

12
CCc1nnno1 C3H5N3O
C -0.7802 -0.2793 -1.4281
C 0.3998 -0.6574 -0.5348
N 0.8821 1.5018 2.2681
O -0.5493 0.0499 1.5852
H 1.3455 -0.4995 -1.0471
H 0.3398 -1.7084 -0.2531
C 0.4364 0.1561 0.7044
N 1.3368 1.0208 1.0578
N -0.1937 0.9758 2.6115
H -0.7644 -0.8788 -2.3349
H -1.7255 -0.4511 -0.9183
H -0.7272 0.7701 -1.7107

CCc1nnoc1CO[C@H]1NC[C@H]2[C@@H]1CCC[C@@H]2O, C13H21N3O3:

Frequencies (harmonic, cm-1): 20, 26, 44, 78, 86, 96, 128, 149, 158, 205, 219, 228, 251, 268, 273, 291, 339, 369, 380, 404, 415, 453, 468, 490, 528, 627, 633, 652, 664, 687, 709, 732, 740, 785, 802, 836, 869, 881, 904, 928, 946, 975, 982, 1008, 1014, 1018, 1041, 1048, 1056, 1061, 1074, 1096, 1101, 1117, 1139, 1147, 1160, 1181, 1199, 1210, 1216, 1240, 1262, 1275, 1295, 1299, 1309, 1314, 1327, 1339, 1351, 1353, 1374, 1381, 1392, 1394, 1400, 1403, 1411, 1416, 1432, 1441, 1445, 1459, 1482, 1491, 1497, 1498, 1505, 1507, 1520, 1534, 1670, 2991, 3019, 3027, 3028, 3030, 3032, 3040, 3043, 3046, 3058, 3067, 3073, 3083, 3092, 3094, 3100, 3106, 3120, 3130, 3592, 3839
Zero-point energy: 905 kJ/mol
Entropy at 298.15 K (vibrations below 60 cm^-1 counted as 60): 566.6 J/(mol K)
Rotational constants (GHz): 0.806, 0.196, 0.182

40
CCc1nnoc1CO[C@H]1NC[C@H]2[C@@H]1CCC[C@@H]2O C13H21N3O3
H -2.3689 -0.5546 3.2115
H 0.1611 -2.8246 -0.9035
O 2.0599 3.6321 0.2667
H -1.5511 -2.4308 -0.7660
H 1.5918 1.4947 1.5073
O 1.5656 0.0997 -0.0390
C 2.1307 2.4290 -0.3141
H -2.0684 1.1575 1.4059
H 0.8116 2.5992 -4.0289
H 0.1552 1.3197 -3.0127
C -0.5418 -0.3321 1.1283
H -0.1438 1.1921 -0.4110
C 0.1275 0.1642 -0.1484
N 2.1890 3.9606 -1.8740
C -1.2675 -2.6947 1.8647
C -0.3630 -1.8511 0.9747
N -0.3258 -0.7579 -1.1398
H -0.0215 0.0340 2.0141
C -0.5436 -2.0796 -0.5324
H 0.2618 -0.7693 -1.9585
C 1.0128 1.6108 -3.6194
H 3.1361 1.9093 -3.4231
H 1.1007 0.9100 -4.4485
C -2.7835 -0.7209 2.2158
N 2.1066 4.5898 -0.7941
H -3.8251 -0.3998 2.2401
H -3.2589 -2.8013 2.6051
O -0.8218 -2.6427 3.2199
H 2.5050 0.6407 -2.3835
H -2.4594 -0.0561 0.1990
C 2.2946 1.6290 -2.7886
H -3.1537 -2.3831 0.8996
H -1.2427 -3.7331 1.5137
H 0.0922 -2.9325 3.2463
H 0.6740 -2.0898 1.2257
C -2.7054 -2.2050 1.8800
C 2.1204 1.2320 0.5859
H 3.1429 0.9695 0.8553
C 2.2157 2.5952 -1.6586
C -2.0094 0.0901 1.1848

CCc1noc([C@](N)(F)NN)n1, C5H10FN5O:

Frequencies (harmonic, cm-1): 28, 62, 98, 132, 159, 187, 213, 266, 304, 336, 358, 390, 416, 430, 451, 500, 620, 637, 679, 738, 766, 784, 806, 813, 902, 917, 977, 984, 1020, 1045, 1092, 1110, 1117, 1203, 1255, 1285, 1304, 1342, 1346, 1386, 1414, 1424, 1487, 1504, 1507, 1515, 1575, 1638, 1651, 1685, 3050, 3063, 3115, 3133, 3138, 3475, 3538, 3580, 3599, 3638
Zero-point energy: 462 kJ/mol
Entropy at 298.15 K (vibrations below 60 cm^-1 counted as 60): 448.8 J/(mol K)
Rotational constants (GHz): 1.666, 0.621, 0.512

22
CCc1noc([C@](N)(F)NN)n1 C5H10FN5O
H -0.4728 1.6641 3.6767
O 1.6913 0.1144 1.0188
H 0.9147 0.8060 -2.9819
C -0.4741 0.4773 2.0757
H -2.0500 -0.5115 0.2805
N -2.5843 -0.2066 1.0869
N 2.2382 -0.0435 -0.2680
H -0.5471 -1.2153 -2.7584
C 0.3809 0.2662 0.8434
N 0.0539 1.5458 2.8233
H 1.0373 1.4290 3.0180
C 0.5020 -1.3102 -3.0313
C 1.2008 0.0296 -1.0523
H 2.3498 -0.1973 -2.7921
N -1.8562 0.7457 1.8398
N 0.0018 0.2244 -0.3906
H -1.9604 1.6564 1.4183
H -2.7562 -0.9983 1.6884
H 0.5695 -1.3826 -4.1146
H 0.8853 -2.2342 -2.6019
C 1.2978 -0.1088 -2.5287
F -0.4222 -0.7506 2.7498

CCc1noc(O)n1, C4H6N2O2:

Frequencies (harmonic, cm-1): 67, 137, 203, 270, 334, 420, 450, 488, 618, 714, 767, 783, 805, 904, 984, 1023, 1075, 1095, 1109, 1212, 1286, 1344, 1405, 1418, 1484, 1497, 1507, 1522, 1606, 1660, 3051, 3063, 3115, 3133, 3140, 3823
Zero-point energy: 284 kJ/mol
Entropy at 298.15 K (vibrations below 60 cm^-1 counted as 60): 354.1 J/(mol K)
Rotational constants (GHz): 5.245, 1.399, 1.177

14
CCc1noc(O)n1 C4H6N2O2
C 0.2013 -0.0514 -0.5681
H -1.1806 1.2146 -1.5076
C -1.1637 0.5267 -0.6647
H -1.8582 -0.2854 -0.8818
H -1.5129 0.5462 1.4701
N 0.5415 -1.0171 0.3571
H -2.5936 1.5966 0.5502
N 1.1726 0.3288 -1.3491
C 1.7907 -1.1949 0.0742
H -0.9181 2.0769 0.8262
O 2.2723 -0.4590 -0.9096
O 2.6488 -2.0210 0.6427
H 2.1721 -2.4909 1.3344
C -1.5722 1.2300 0.6261